Bond dissociation enthalpies (computed, isolated molecules, 298.15 K, some bonds left out, machine-learned potential, ±0.5 kcal/mol):

**CC(=O)N1CC2CCCCC2O1**

bond: radicals formed | bond dissociation enthalpy (kcal/mol)
- C-C: methyl radical, [CH3] + O=[C]N1CC2CCCCC2O1 | 90.0
- C-N: acetyl radical, C[C]=O + C1CCC2O[N]CC2C1 | 72.1
- C-H: [CH2]C(=O)N1CC2CCCCC2O1 + hydrogen atom, [H] | 98.2
- C-H: CC(=O)N1[CH]C2CCCCC2O1 + hydrogen atom, [H] | 92.9
- C-H: CC(=O)N1C[C]2CCCCC2O1 + hydrogen atom, [H] | 97.9
- C-H: CC(=O)N1CC2[CH]CCCC2O1 + hydrogen atom, [H] | 99.1
- C-H: CC(=O)N1CC2C[CH]CCC2O1 + hydrogen atom, [H] | 99.5
- C-H: CC(=O)N1CC2CC[CH]CC2O1 + hydrogen atom, [H] | 99.6
- C-H: CC(=O)N1CC2CCC[CH]C2O1 + hydrogen atom, [H] | 98.8
- C-H: CC(=O)N1CC2CCCC[C]2O1 + hydrogen atom, [H] | 95.2

**CC(=O)N1CC2CCOC21**

- C-C: methyl radical, [CH3] + O=[C]N1CC2CCOC21 | 88.8
- C-N: acetyl radical, C[C]=O + C1CC2C[N]C2O1 | 96.7
- C-H: [CH2]C(=O)N1CC2CCOC21 + hydrogen atom, [H] | 98.4
- C-H: CC(=O)N1[CH]C2CCOC21 + hydrogen atom, [H] | 95.3
- C-H: CC(=O)N1C[C]2CCOC21 + hydrogen atom, [H] | 106.9
- C-H: CC(=O)N1CC2[CH]COC21 + hydrogen atom, [H] | 99.6
- C-H: CC(=O)N1CC2C[CH]OC21 + hydrogen atom, [H] | 96.4
- C-H: CC(=O)N1CC2CCO[C]21 + hydrogen atom, [H] | 101.5

**CC(=O)N1CCC1**

- C-C: methyl radical, [CH3] + O=[C]N1CCC1 | 87.9
- C-N: acetyl radical, C[C]=O + C1C[N]C1 | 91.5
- C-H: [CH2]C(=O)N1CCC1 + hydrogen atom, [H] | 98.2
- C-H: CC(=O)N1[CH]CC1 + hydrogen atom, [H] | 93.0
- C-H: CC(=O)N1C[CH]C1 + hydrogen atom, [H] | 101.8

**CC(=O)N1CCCNC1(CO)C(F)F**

- C-C: methyl radical, [CH3] + O=[C]N1CCCNC1(CO)C(F)F | 83.3
- C-C: CC(=O)N1CCCN[C]1C(F)F + [CH2]O | 78.1
- C-O: [CH2]C1(C(F)F)NCCCN1C(C)=O + hydroxyl radical, [OH] | 96.8
- C-C: CC(=O)N1CCCN[C]1CO + F[CH]F | 82.9
- C-F: CC(=O)N1CCCNC1([CH]F)CO + fluorine atom, [F] | 119.9
- C-H: [CH2]C(=O)N1CCCNC1(CO)C(F)F + hydrogen atom, [H] | 99.3
- C-H: CC(=O)N1[CH]CCNC1(CO)C(F)F + hydrogen atom, [H] | 93.5
- C-H: CC(=O)N1C[CH]CNC1(CO)C(F)F + hydrogen atom, [H] | 98.8
- C-H: CC(=O)N1CC[CH]NC1(CO)C(F)F + hydrogen atom, [H] | 91.9
- N-H: CC(=O)N1CCC[N]C1(CO)C(F)F + hydrogen atom, [H] | 97.4
- C-H: CC(=O)N1CCCNC1([CH]O)C(F)F + hydrogen atom, [H] | 94.6
- O-H: CC(=O)N1CCCNC1(C[O])C(F)F + hydrogen atom, [H] | 105.7
- C-H: CC(=O)N1CCCNC1(CO)[C](F)F + hydrogen atom, [H] | 101.2

**CC(=O)N1CCCOC1Br**

- C-C: methyl radical, [CH3] + O=[C]N1CCCOC1Br | 88.5
- C-Br: CC(=O)N1[CH]OCCC1 + bromine atom, [Br] | 68.3
- C-H: [CH2]C(=O)N1CCCOC1Br + hydrogen atom, [H] | 99.4
- C-H: CC(=O)N1[CH]CCOC1Br + hydrogen atom, [H] | 95.2
- C-H: CC(=O)N1C[CH]COC1Br + hydrogen atom, [H] | 101.2
- C-H: CC(=O)N1CC[CH]OC1Br + hydrogen atom, [H] | 100.4
- C-H: CC(=O)N1CCCO[C]1Br + hydrogen atom, [H] | 97.4

**CC(=O)NC(=CF)C1CCCC1(S)OCN(O)C(F)F**

- C-C: methyl radical, [CH3] + O=[C]NC(=CF)C1CCCC1(S)OCN(O)C(F)F | 90.7
- C-N: acetyl radical, C[C]=O + [NH]C(=CF)C1CCCC1(S)OCN(O)C(F)F | 83.2
- C-N: CC([NH])=O + ON(COC1(S)CCCC1[C]=CF)C(F)F | 111.9
- C-F: [CH]=C(NC(C)=O)C1CCCC1(S)OCN(O)C(F)F + fluorine atom, [F] | 122.9
- C-C: CC(=O)N[C]=CF + ON(COC1(S)[CH]CCC1)C(F)F | 99.9
- C-S: CC(=O)NC(=CF)C1CCC[C]1OCN(O)C(F)F + sulfanyl radical, [SH] | 72.1
- C-O: CC(=O)NC(=CF)C1CCC[C]1S + [O]CN(O)C(F)F | 81.4
- C-O: CC(=O)NC(=CF)C1CCCC1([O])S + [CH2]N(O)C(F)F | 83.1
- C-N: [CH2]OC1(S)CCCC1C(=CF)NC(C)=O + O[N]C(F)F | 72.6
- N-O: CC(=O)NC(=CF)C1CCCC1(S)OC[N]C(F)F + hydroxyl radical, [OH] | 65.5
- C-N: CC(=O)NC(=CF)C1CCCC1(S)OC[N]O + F[CH]F | 79.4
- C-F: CC(=O)NC(=CF)C1CCCC1(S)OCN(O)[CH]F + fluorine atom, [F] | 120.8
- C-H: [CH2]C(=O)NC(=CF)C1CCCC1(S)OCN(O)C(F)F + hydrogen atom, [H] | 98.3
- N-H: CC(=O)[N]C(=CF)C1CCCC1(S)OCN(O)C(F)F + hydrogen atom, [H] | 96.9
- C-H: CC(=O)NC(=[C]F)C1CCCC1(S)OCN(O)C(F)F + hydrogen atom, [H] | 113.6
- C-H: CC(=O)NC(=CF)[C]1CCCC1(S)OCN(O)C(F)F + hydrogen atom, [H] | 83.0
- C-H: CC(=O)NC(=CF)C1[CH]CCC1(S)OCN(O)C(F)F + hydrogen atom, [H] | 98.4
- C-H: CC(=O)NC(=CF)C1C[CH]CC1(S)OCN(O)C(F)F + hydrogen atom, [H] | 97.3
- C-H: CC(=O)NC(=CF)C1CC[CH]C1(S)OCN(O)C(F)F + hydrogen atom, [H] | 98.3
- S-H: CC(=O)NC(=CF)C1CCCC1([S])OCN(O)C(F)F + hydrogen atom, [H] | 86.9
- O-H: CC(=O)NC(=CF)C1CCCC1(S)OCN([O])C(F)F + hydrogen atom, [H] | 81.6
- C-H: CC(=O)NC(=CF)C1CCCC1(S)OCN(O)[C](F)F + hydrogen atom, [H] | 105.0

**CC(=O)NC(=COC(F)(F)F)C(S)Sc1nnno1**

- C-C: methyl radical, [CH3] + O=[C]NC(=COC(F)(F)F)C(S)Sc1nnno1 | 91.1
- C-N: acetyl radical, C[C]=O + [NH]C(=COC(F)(F)F)C(S)Sc1nnno1 | 78.6
- C-N: CC([NH])=O + FC(F)(F)OC=[C]C(S)Sc1nnno1 | 111.2
- C-O: [CH]=C(NC(C)=O)C(S)Sc1nnno1 + [O]C(F)(F)F | 109.9
- C-O: CC(=O)NC(=C[O])C(S)Sc1nnno1 + F[C](F)F | 67.5
- C-F: CC(=O)NC(=CO[C](F)F)C(S)Sc1nnno1 + fluorine atom, [F] | 127.7
- C-C: CC(=O)N[C]=COC(F)(F)F + S[CH]Sc1nnno1 | 94.1
- C-S: CC(=O)NC([CH]Sc1nnno1)=COC(F)(F)F + sulfanyl radical, [SH] | 60.0
- C-S: CC(=O)NC([CH]S)=COC(F)(F)F + [S]c1nnno1 | 61.2
- C-H: [CH2]C(=O)NC(=COC(F)(F)F)C(S)Sc1nnno1 + hydrogen atom, [H] | 98.8
- N-H: CC(=O)[N]C(=COC(F)(F)F)C(S)Sc1nnno1 + hydrogen atom, [H] | 95.3
- C-H: CC(=O)NC(=[C]OC(F)(F)F)C(S)Sc1nnno1 + hydrogen atom, [H] | 114.2
- C-H: CC(=O)NC(=COC(F)(F)F)[C](S)Sc1nnno1 + hydrogen atom, [H] | 83.9
- S-H: CC(=O)NC(=COC(F)(F)F)C([S])Sc1nnno1 + hydrogen atom, [H] | 86.4